Relaxed molecules: calculated positions (Å); atoms in the order of the SMILES, hydrogens last

atom,x (Å),y (Å),z (Å)
F1,-0.814,0.391,5.133
C2,-0.567,0.380,3.813
C3,0.382,1.243,3.302
C4,0.628,1.218,1.935
C5,-0.066,0.354,1.083
C6,0.219,0.389,-0.355
C7,-0.550,-0.128,-1.320
C8,-0.230,-0.075,-2.763
C9,1.192,-0.002,-3.257
C10,0.397,-1.250,-3.466
Cl11,0.818,-2.685,-2.555
C12,-1.009,-0.514,1.648
C13,-1.268,-0.504,3.010
H14,0.913,1.911,3.963
H15,1.367,1.889,1.517
H16,1.131,0.903,-0.638
H17,-1.486,-0.609,-1.064
H18,-0.971,0.434,-3.369
H19,1.416,0.607,-4.120
H20,1.971,-0.061,-2.513
H21,0.051,-1.499,-4.456
H22,-1.533,-1.220,1.020
H23,-1.990,-1.173,3.454

Bonds of each atom but hydrogen, with their lengths:
F1: C2 1.343
C2: F1 1.343, C3 1.381, C13 1.385
C3: C2 1.381, C4 1.389, H14 1.079
C4: C3 1.389, C5 1.398, H15 1.082
C5: C4 1.398, C6 1.466, C12 1.401
C6: C5 1.466, C7 1.338, H16 1.084
C7: C6 1.338, C8 1.479, H17 1.083
C8: C7 1.479, C9 1.507, C10 1.506, H18 1.084
C9: C8 1.507, C10 1.494, H19 1.080, H20 1.079
C10: C8 1.506, C9 1.494, Cl11 1.751, H21 1.078
Cl11: C10 1.751
C12: C5 1.401, C13 1.386, H22 1.080
C13: C2 1.385, C12 1.386, H23 1.080

Double bond: C6=C7
Aromatic bonds: C2:C3, C2:C13, C3:C4, C4:C5, C5:C12, C12:C13

SMILES: Fc1ccc(/C=C/[C@H]2C[C@H]2Cl)cc1


atom,x (Å),y (Å),z (Å)
C1,-1.081,1.663,-0.410
N2,-1.239,0.262,-0.737
C3,-2.486,-0.078,-1.298
C4,-3.488,0.763,-1.585
N5,-4.726,0.361,-2.129
C6,-0.865,-0.612,0.364
C7,0.615,-0.579,0.648
C8,1.083,-0.571,1.960
C9,2.445,-0.581,2.233
C10,3.328,-0.587,1.166
N11,4.769,-0.587,1.440
O12,5.124,-0.642,2.609
O13,5.528,-0.531,0.484
C14,2.896,-0.585,-0.153
C15,1.533,-0.583,-0.404
H16,-1.811,1.999,0.342
H17,-1.205,2.264,-1.309
H18,-0.080,1.829,-0.019
H19,-2.588,-1.134,-1.525
H20,-3.425,1.816,-1.358
H21,-5.038,0.973,-2.868
H22,-4.710,-0.587,-2.472
H23,-1.147,-1.630,0.087
H24,-1.419,-0.366,1.282
H25,0.376,-0.550,2.778
H26,2.825,-0.574,3.241
H27,3.622,-0.583,-0.951
H28,1.164,-0.570,-1.420

Bonds of each atom but hydrogen, with their lengths:
C1: N2 1.447, H16 1.101, H17 1.088, H18 1.087
N2: C1 1.447, C3 1.409, C6 1.455
C3: N2 1.409, C4 1.339, H19 1.085
C4: C3 1.339, N5 1.411, H20 1.079
N5: C4 1.411, H21 1.009, H22 1.008
C6: N2 1.455, C7 1.507, H23 1.092, H24 1.100
C7: C6 1.507, C8 1.393, C15 1.396
C8: C7 1.393, C9 1.389, H25 1.081
C9: C8 1.389, C10 1.385, H26 1.077
C10: C9 1.385, N11 1.467, C14 1.388
N11: C10 1.467, O12 1.223, O13 1.222
O12: N11 1.223
O13: N11 1.222
C14: C10 1.388, C15 1.386, H27 1.079
C15: C7 1.396, C14 1.386, H28 1.081

Double bonds: C3=C4, N11=O12
Aromatic bonds: C7:C8, C7:C15, C8:C9, C9:C10, C10:C14, C14:C15

SMILES: CN(/C=C/N)Cc1ccc([N+](=O)[O-])cc1


atom,x (Å),y (Å),z (Å)
C1,3.461,0.479,3.577
O2,3.632,-0.478,2.548
C3,2.722,-0.467,1.541
C4,1.674,0.442,1.436
C5,0.794,0.355,0.358
C6,0.932,-0.630,-0.618
C7,0.024,-0.756,-1.763
C8,-1.306,-0.541,-1.793
C9,-2.116,-0.304,-0.600
N10,-3.349,0.032,-0.525
C11,-4.101,0.325,-1.689
C12,-4.414,1.702,-2.045
O13,-3.500,0.928,-2.841
C14,2.018,-1.512,-0.507
C15,2.895,-1.443,0.556
H16,4.244,0.283,4.300
H17,3.564,1.495,3.194
H18,2.486,0.369,4.057
H19,1.538,1.225,2.165
H20,0.008,1.093,0.267
H21,0.495,-1.064,-2.690
H22,-1.819,-0.619,-2.739
H23,-1.631,-0.501,0.351
H24,-4.828,-0.447,-1.920
H25,-5.354,1.938,-2.527
H26,-3.950,2.494,-1.474
H27,2.162,-2.270,-1.266
H28,3.723,-2.130,0.648

Bonds of each atom but hydrogen, with their lengths:
C1: O2 1.416, H16 1.084, H17 1.091, H18 1.092
O2: C1 1.416, C3 1.357
C3: O2 1.357, C4 1.391, C15 1.397
C4: C3 1.391, C5 1.394, H19 1.078
C5: C4 1.394, C6 1.394, H20 1.082
C6: C5 1.394, C7 1.467, C14 1.403
C7: C6 1.467, C8 1.348, H21 1.084
C8: C7 1.348, C9 1.461, H22 1.079
C9: C8 1.461, N10 1.280, H23 1.086
N10: C9 1.280, C11 1.416
C11: N10 1.416, C12 1.456, O13 1.432, H24 1.085
C12: C11 1.456, O13 1.438, H25 1.082, H26 1.081
O13: C11 1.432, C12 1.438
C14: C6 1.403, C15 1.380, H27 1.082
C15: C3 1.397, C14 1.380, H28 1.080

Double bonds: C7=C8, C9=N10
Aromatic bonds: C3:C4, C3:C15, C4:C5, C5:C6, C6:C14, C14:C15

SMILES: COc1ccc(/C=C\C=N/[C@H]2CO2)cc1